Vibrations, calculated (gas phase, harmonic):

CP(C)[C@@]1(B(O)O)C[C@H](F)C[C@H](C=O)S1, C8H15BFO3PS

Vibrational wavenumbers, cm⁻¹: 32, 35, 62, 88, 118, 137, 152, 166, 180, 205, 209, 223, 235, 260, 276, 286, 295, 314, 364, 397, 415, 437, 473, 530, 532, 572, 639, 679, 683, 723, 730, 781, 804, 822, 833, 860, 883, 901, 930, 963, 971, 983, 1007, 1028, 1038, 1057, 1092, 1115, 1148, 1205, 1245, 1259, 1286, 1320, 1335, 1361, 1367, 1382, 1389, 1404, 1415, 1426, 1463, 1468, 1471, 1477, 1482, 1484, 1769, 2992, 3021, 3030, 3039, 3053, 3074, 3079, 3094, 3108, 3118, 3123, 3125, 3143, 3767, 3849
Zero-point energy: 618 kJ/mol
Entropy at 298.15 K (vibrations below 60 cm^-1 counted as 60): 548.8 J/(mol K)
Rotational constants (GHz): 0.796, 0.372, 0.362

C=C[C@@H](O/C=C/[SiH3])Oc1ccccc1, C11H14O2Si

Vibrational wavenumbers, cm⁻¹: 22, 46, 60, 70, 85, 130, 132, 147, 212, 232, 255, 297, 334, 372, 419, 461, 507, 524, 582, 623, 630, 653, 666, 703, 741, 767, 828, 836, 839, 863, 909, 948, 951, 964, 970, 974, 981, 983, 1000, 1013, 1016, 1029, 1045, 1052, 1104, 1130, 1170, 1181, 1198, 1237, 1268, 1318, 1325, 1360, 1373, 1395, 1405, 1452, 1493, 1533, 1639, 1652, 1667, 1699, 2240, 2246, 2247, 3060, 3154, 3162, 3175, 3182, 3186, 3193, 3205, 3213, 3225, 3259
Zero-point energy: 576 kJ/mol
Entropy at 298.15 K (vibrations below 60 cm^-1 counted as 60): 511.0 J/(mol K)
Rotational constants (GHz): 0.809, 0.339, 0.278